Vibrations of CS[C@@H]1CCCC[C@@H]1C(=O)OCc1cccc2ccccc12, C19H22O2S (calculated, gas phase, harmonic)

Vibrational wavenumbers, cm⁻¹: 14, 37, 42, 56, 81, 94, 102, 128, 167, 172, 177, 184, 196, 229, 237, 281, 286, 292, 336, 370, 415, 431, 449, 472, 482, 492, 504, 518, 546, 569, 599, 654, 677, 709, 720, 746, 746, 785, 792, 804, 812, 819, 859, 871, 878, 899, 923, 927, 939, 960, 974, 977, 984, 990, 996, 1001, 1013, 1039, 1052, 1056, 1082, 1086, 1100, 1104, 1112, 1161, 1162, 1183, 1188, 1201, 1232, 1238, 1245, 1256, 1273, 1280, 1296, 1306, 1328, 1333, 1345, 1357, 1371, 1380, 1390, 1393, 1403, 1413, 1417, 1438, 1475, 1477, 1488, 1491, 1492, 1495, 1500, 1507, 1515, 1555, 1631, 1644, 1674, 1792, 3011, 3013, 3015, 3039, 3040, 3049, 3064, 3065, 3077, 3081, 3088, 3101, 3116, 3130, 3139, 3174, 3175, 3180, 3181, 3191, 3203, 3203
Zero-point energy: 10.086 eV
Entropy at 298.15 K (vibrations below 60 cm^-1 counted as 60): 607.3 J/(mol K)
Rotational constants (GHz): 0.476, 0.162, 0.135